# Calculated conformers (gas phase, atoms numbered as in the SMILES, hydrogens last, from a machine-learned potential, ±0.4 kJ/mol)

## C(=N\[C@@H]1CCCCOCN1)/[C@@H]1CCCC[C@@H]2CCCN[C@@H]2N1

| conformer | shape | energy above the lowest (kJ/mol) |
| --- | --- | --- |
| 1 | C1-N2-C3-C4 -101°; N2-C1-C11-C12 -5° | 0.0 |
| 2 | C1-N2-C3-C4 -107°; N2-C1-C11-C12 -90° | 7.3 |
| 3 | C1-N2-C3-C4 -110°; N2-C1-C11-C12 126°; C15 on C16 axial; N22 on C21 equatorial; hydrogen bond N22-H···N2 2.20 Å | 8.9 |

## CC(=O)Nc1ccc2cccc(F)c2c1

| conformer | shape | energy above the lowest (kJ/mol) |
| --- | --- | --- |
| 1 | C1-C2-N4-C5 178°; C2-N4-C5-C6 2° | 0.0 |
| 2 | C1-C2-N4-C5 -179°; C2-N4-C5-C6 177° | 0.5 |
| 3 | C1-C2-N4-C5 1°; C2-N4-C5-C6 139° | 9.4 |
| 4 | C1-C2-N4-C5 6°; C2-N4-C5-C6 -54° | 10.9 |
| 5 | C1-C2-N4-C5 0°; C2-N4-C5-C6 0° | 17.3 |

## C=CCS(=O)(=O)NCCC

| conformer | shape | energy above the lowest (kJ/mol) |
| --- | --- | --- |
| 1 | C1-C2-C3-S4 -114°; C2-C3-S4-O5 -52°; C3-S4-N7-C8 65°; S4-N7-C8-C9 159°; N7-C8-C9-C10 -65° | 0.0 |
| 2 | C1-C2-C3-S4 113°; C2-C3-S4-O5 -177°; C3-S4-N7-C8 102°; S4-N7-C8-C9 84°; N7-C8-C9-C10 180° | 0.7 |
| 3 | C1-C2-C3-S4 -113°; C2-C3-S4-O5 -53°; C3-S4-N7-C8 -100°; S4-N7-C8-C9 169°; N7-C8-C9-C10 -179° | 2.3 |
| 4 | C1-C2-C3-S4 120°; C2-C3-S4-O5 47°; C3-S4-N7-C8 -95°; S4-N7-C8-C9 163°; N7-C8-C9-C10 -64° | 3.3 |
| 5 | C1-C2-C3-S4 106°; C2-C3-S4-O5 -61°; C3-S4-N7-C8 -106°; S4-N7-C8-C9 -83°; N7-C8-C9-C10 -179° | 3.7 |